## Bond lengths and angles, computed (gas phase, atoms numbered as in the SMILES, hydrogens last)

### O=C(O)c1nnn(CNC(=O)c2nccnn2)n1

bond	length (Å)
O1=C2	1.194
C2-O3	1.340
C2-C4	1.488
C4:N5	1.349
N5:N6	1.308
N6:N7	1.322
N7-C8	1.468
C8-N9	1.419
N9-C10	1.364
C10=O11	1.209
C10-C12	1.513
C12:N13	1.337
N13:C14	1.320
C14:C15	1.397
C15:N16	1.325
N16:N17	1.331
N7:N18	1.318
N18:C4	1.325
N17:C12	1.329

angle	value (degrees)
O1-C2-O3	123.1
O1-C2-C4	123.9
O3-C2-C4	113.0
C2-C4-N5	122.1
C2-C4-N18	125.4
N5-C4-N18	112.6
C4-N5-N6	106.2
N5-N6-N7	105.5
N6-N7-C8	122.6
N6-N7-N18	114.8
C8-N7-N18	122.6
N7-C8-N9	112.0
C8-N9-C10	119.7
N9-C10-O11	123.8

### Nc1ccc(/C=N/C(=O)C[C@@H]2CO2)cc1

bond	length (Å)
N1-C2	1.384
C2:C3	1.403
C3:C4	1.380
C4:C5	1.400
C5-C6	1.452
C6=N7	1.282
N7-C8	1.412
C8=O9	1.211
C8-C10	1.507
C10-C11	1.498
C11-C12	1.457
C12-O13	1.433
C5:C14	1.396
C14:C15	1.385
C15:C2	1.398
O13-C11	1.430

angle	value (degrees)
N1-C2-C3	120.2
N1-C2-C15	120.6
C3-C2-C15	119.1
C2-C3-C4	120.5
C3-C4-C5	120.6
C4-C5-C6	121.8
C4-C5-C14	118.7
C6-C5-C14	119.5
C5-C6-N7	123.0
C6-N7-C8	115.3
N7-C8-O9	123.7
N7-C8-C10	113.0
O9-C8-C10	123.3
C8-C10-C11	112.5

### COCC(=O)O[C@@H](C)CO

bond	length (Å)
C1-O2	1.416
O2-C3	1.391
C3-C4	1.518
C4=O5	1.205
C4-O6	1.340
O6-C7	1.445
C7-C8	1.511
C7-C9	1.516
C9-O10	1.410

angle	value (degrees)
C1-O2-C3	112.5
O2-C3-C4	113.5
C3-C4-O5	125.4
C3-C4-O6	109.5
O5-C4-O6	125.1
C4-O6-C7	116.8
O6-C7-C8	106.8
O6-C7-C9	109.7
C8-C7-C9	111.7
C7-C9-O10	114.0

### N#C[C@@H]1C[C@@H](O)OC1=O

bond	length (Å)
N1#C2	1.155
C2-C3	1.455
C3-C4	1.527
C4-C5	1.518
C5-O6	1.391
C5-O7	1.431
O7-C8	1.360
C8=O9	1.188
C8-C3	1.533

angle	value (degrees)
N1-C2-C3	177.9
C2-C3-C4	114.9
C2-C3-C8	112.6
C4-C3-C8	102.8
C3-C4-C5	101.1
C4-C5-O6	108.0
C4-C5-O7	105.4
O6-C5-O7	110.4
C5-O7-C8	110.7
O7-C8-O9	123.5
O7-C8-C3	108.3
O9-C8-C3	128.2

### N#C[C@@H]1C[C@H](O)OC1=O

bond	length (Å)
N1#C2	1.156
C2-C3	1.461
C3-C4	1.530
C4-C5	1.520
C5-O6	1.387
C5-O7	1.432
O7-C8	1.357
C8=O9	1.189
C8-C3	1.537

angle	value (degrees)
N1-C2-C3	178.7
C2-C3-C4	113.7
C2-C3-C8	110.5
C4-C3-C8	103.0
C3-C4-C5	102.4
C4-C5-O6	108.1
C4-C5-O7	105.4
O6-C5-O7	110.5
C5-O7-C8	110.9
O7-C8-O9	123.6
O7-C8-C3	109.0
O9-C8-C3	127.5

### CO/C(CO)=N\CS

bond	length (Å)
C1-O2	1.426
O2-C3	1.346
C3-C4	1.508
C4-O5	1.397
C3=N6	1.268
N6-C7	1.446
C7-S8	1.818

angle	value (degrees)
C1-O2-C3	118.9
O2-C3-C4	119.8
O2-C3-N6	121.9
C4-C3-N6	118.3
C3-C4-O5	110.8
C3-N6-C7	118.2
N6-C7-S8	112.8